Calculated enthalpies of homolysis (isolated molecules, 298.15 K, machine-learned potential, ±0.5 kcal/mol)

**N#Cc1ncc(C2CC2)cn1**

| bond | radicals formed | enthalpy of homolysis (kcal/mol) |
| --- | --- | --- |
| C-H | N#Cc1ncc([C]2CC2)cn1 + hydrogen atom, [H] | 97.3 |
| C-H | N#Cc1n[c]c(C2CC2)cn1 + hydrogen atom, [H] | 106.4 |
| C-H | N#Cc1ncc(C2[CH]C2)cn1 + hydrogen atom, [H] | 108.8 |
| C-C | N#Cc1nc[c]cn1 + [CH]1CC1 | 116.1 |
| C-C | [C]#N + [c]1ncc(C2CC2)cn1 | 126.1 |

**NC(=O)C(O)(O)Cc1ccc(Cl)cc1**

| bond | radicals formed | enthalpy of homolysis (kcal/mol) |
| --- | --- | --- |
| C-C | NC(=O)[C](O)O + [CH2]c1ccc(Cl)cc1 | 67.2 |
| C-C | N[C]=O + O[C](O)Cc1ccc(Cl)cc1 | 85.8 |
| C-O | NC(=O)[C](O)Cc1ccc(Cl)cc1 + hydroxyl radical, [OH] | 88.9 |
| C-H | NC(=O)C(O)(O)[CH]c1ccc(Cl)cc1 + hydrogen atom, [H] | 92.6 |
| C-Cl | NC(=O)C(O)(O)Cc1cc[c]cc1 + chlorine atom, [Cl] | 97.1 |
| C-N | amino radical, [NH2] + O=[C]C(O)(O)Cc1ccc(Cl)cc1 | 102.9 |
| O-H | NC(=O)C([O])(O)Cc1ccc(Cl)cc1 + hydrogen atom, [H] | 105.0 |
| C-C | [CH2]C(O)(O)C(N)=O + Clc1cc[c]cc1 | 106.0 |
| C-H | NC(=O)C(O)(O)Cc1[c]cc(Cl)cc1 + hydrogen atom, [H] | 113.1 |
| C-H | NC(=O)C(O)(O)Cc1c[c]c(Cl)cc1 + hydrogen atom, [H] | 114.4 |
| N-H | [NH]C(=O)C(O)(O)Cc1ccc(Cl)cc1 + hydrogen atom, [H] | 115.6 |

**CCC1CC(=O)N(S(C)(=O)=O)C1**

| bond | radicals formed | enthalpy of homolysis (kcal/mol) |
| --- | --- | --- |
| N-S | CCC1C[N]C(=O)C1 + C[S](=O)=O | 77.6 |
| C-S | CCC1CC(=O)N([S](=O)=O)C1 + methyl radical, [CH3] | 78.4 |
| C-C | ethyl radical, [CH2]C + CS(=O)(=O)N1C[CH]CC1=O | 88.0 |
| C-C | methyl radical, [CH3] + [CH2]C1CC(=O)N(S(C)(=O)=O)C1 | 90.1 |
| C-H | CCC1[CH]C(=O)N(S(C)(=O)=O)C1 + hydrogen atom, [H] | 95.3 |
| C-H | CCC1[CH]N(S(C)(=O)=O)C(=O)C1 + hydrogen atom, [H] | 95.9 |
| C-H | CC[C]1CC(=O)N(S(C)(=O)=O)C1 + hydrogen atom, [H] | 97.0 |
| C-H | C[CH]C1CC(=O)N(S(C)(=O)=O)C1 + hydrogen atom, [H] | 99.2 |
| C-H | [CH2]CC1CC(=O)N(S(C)(=O)=O)C1 + hydrogen atom, [H] | 101.7 |
| C-H | [CH2]S(=O)(=O)N1CC(CC)CC1=O + hydrogen atom, [H] | 104.7 |

**C=CCNC(=O)C(N)C#N**

| bond | radicals formed | enthalpy of homolysis (kcal/mol) |
| --- | --- | --- |
| C-C | C=CCN[C]=O + N#C[CH]N | 69.9 |
| C-N | C=CCNC(=O)[CH]C#N + amino radical, [NH2] | 75.2 |
| C-H | C=C[CH]NC(=O)C(N)C#N + hydrogen atom, [H] | 80.0 |
| C-H | C=CCNC(=O)[C](N)C#N + hydrogen atom, [H] | 80.9 |
| C-N | allyl radical, [CH2]C=C + N#CC(N)C([NH])=O | 83.9 |
| C-C | vinyl radical, [CH]=C + [CH2]NC(=O)C(N)C#N | 93.7 |
| C-N | C=CC[NH] + N#CC(N)[C]=O | 100.7 |
| N-H | C=CCNC(=O)C([NH])C#N + hydrogen atom, [H] | 102.4 |
| C-C | C=CCNC(=O)[CH]N + [C]#N | 103.3 |
| N-H | C=CC[N]C(=O)C(N)C#N + hydrogen atom, [H] | 109.3 |
| C-H | C=[C]CNC(=O)C(N)C#N + hydrogen atom, [H] | 109.5 |
| C-H | [CH]=CCNC(=O)C(N)C#N + hydrogen atom, [H] | 111.2 |

**CC(=O)Oc1ncc(Cl)cn1**

| bond | radicals formed | enthalpy of homolysis (kcal/mol) |
| --- | --- | --- |
| C-O | acetyl radical, C[C]=O + [O]c1ncc(Cl)cn1 | 84.4 |
| C-C | methyl radical, [CH3] + O=[C]Oc1ncc(Cl)cn1 | 93.7 |
| C-Cl | CC(=O)Oc1nc[c]cn1 + chlorine atom, [Cl] | 97.2 |
| C-H | [CH2]C(=O)Oc1ncc(Cl)cn1 + hydrogen atom, [H] | 98.8 |
| C-O | CC([O])=O + Clc1cn[c]nc1 | 101.3 |
| C-H | CC(=O)Oc1n[c]c(Cl)cn1 + hydrogen atom, [H] | 108.9 |

**CCC(CCc1ccccc1)C(C)C**

| bond | radicals formed | enthalpy of homolysis (kcal/mol) |
| --- | --- | --- |
| C-C | [CH2]C(CC)C(C)C + benzyl radical, [CH2]c1ccccc1 | 75.7 |
| C-C | CC[CH]CCc1ccccc1 + isopropyl radical, C[CH]C | 83.4 |
| C-C | ethyl radical, [CH2]C + CC(C)[CH]CCc1ccccc1 | 84.9 |
| C-C | CC[CH]C(C)C + [CH2]Cc1ccccc1 | 86.1 |
| C-C | C[CH]C(CC)CCc1ccccc1 + methyl radical, [CH3] | 86.2 |
| C-C | methyl radical, [CH3] + [CH2]C(CCc1ccccc1)C(C)C | 87.4 |
| C-H | CCC(C[CH]c1ccccc1)C(C)C + hydrogen atom, [H] | 89.0 |
| C-H | CCC(CCc1ccccc1)[C](C)C + hydrogen atom, [H] | 95.0 |
| C-H | CC[C](CCc1ccccc1)C(C)C + hydrogen atom, [H] | 96.6 |
| C-H | C[CH]C(CCc1ccccc1)C(C)C + hydrogen atom, [H] | 96.9 |
| C-H | CCC([CH]Cc1ccccc1)C(C)C + hydrogen atom, [H] | 97.2 |
| C-H | [CH2]CC(CCc1ccccc1)C(C)C + hydrogen atom, [H] | 100.1 |
| C-H | [CH2]C(C)C(CC)CCc1ccccc1 + hydrogen atom, [H] | 100.8 |
| C-C | [CH2]CC(CC)C(C)C + phenyl radical, [c]1ccccc1 | 102.1 |
| C-H | CCC(CCc1c[c]ccc1)C(C)C + hydrogen atom, [H] | 112.2 |
| C-H | CCC(CCc1[c]cccc1)C(C)C + hydrogen atom, [H] | 112.2 |
| C-H | CCC(CCc1cc[c]cc1)C(C)C + hydrogen atom, [H] | 112.8 |